**Vibrations of S=C(S)CCl, C2H3ClS2 (computed, isolated molecules, harmonic)**

Harmonic vibrations (cm^-1): 36, 182, 294, 350, 430, 456, 590, 774, 890, 925, 1079, 1186, 1210, 1306, 1458, 2692, 3093, 3173
Zero-point energy: 120.4 kJ/mol
Entropy at 298.15 K (vibrations below 60 cm^-1 counted as 60): 338.1 J/(mol K)
Rotational constants (GHz): 3.924, 1.587, 1.152